## Conformers (computed, isolated molecules, atoms numbered as in the SMILES, hydrogens last, from a machine-learned potential, ±0.4 kJ/mol)

### CN(C)c1ccc2cccc(C(C)(C)C)c2c1

conformer,shape,energy above the lowest (kJ/mol)
1,C1-N2-C4-C5 -174°; C10-C11-C12-C13 1°,0.00
2,C1-N2-C4-C5 -26°; C10-C11-C12-C13 -118°,1.07

### FC[C@H](Cl)CCl

conformer,shape,energy above the lowest (kJ/mol)
1,F1-C2-C3-Cl4 66°; C2-C3-C5-Cl6 -65°,0.00
2,F1-C2-C3-Cl4 -178°; C2-C3-C5-Cl6 -175°,3.04
3,F1-C2-C3-Cl4 -66°; C2-C3-C5-Cl6 -67°,3.11
4,F1-C2-C3-Cl4 70°; C2-C3-C5-Cl6 -170°,8.18
5,F1-C2-C3-Cl4 -69°; C2-C3-C5-Cl6 56°,8.29

11
FC[C@H](Cl)CCl conformer 1, 0.00 kJ/mol
F 1.3608 -0.0343 1.4211
C 0.2378 -0.7380 1.0344
C -0.0843 -0.4469 -0.4112
Cl 1.2096 -1.0878 -1.4667
C -0.2187 1.0310 -0.7164
Cl -1.6274 1.7064 0.1458
H 0.4327 -1.7987 1.1759
H -0.5930 -0.4184 1.6623
H -0.9975 -0.9740 -0.6804
H 0.6623 1.5722 -0.3882
H -0.3822 1.1885 -1.7765

11
FC[C@H](Cl)CCl conformer 2, 3.04 kJ/mol
F 0.3378 -1.7739 -0.9741
C 0.9585 -0.5594 -0.7297
C -0.0926 0.4565 -0.3277
Cl 0.7599 2.0027 -0.0928
C -0.8088 0.0300 0.9320
Cl -2.1418 1.1283 1.3413
H 1.6853 -0.6995 0.0699
H 1.4661 -0.2433 -1.6377
H -0.8039 0.6057 -1.1366
H -1.2361 -0.9570 0.7793
H -0.1245 0.0100 1.7760

11
FC[C@H](Cl)CCl conformer 3, 3.11 kJ/mol
F 0.5808 -2.0982 -1.0612
C -0.1909 -1.2097 -0.3444
C 0.5518 0.0926 -0.1725
Cl 1.9984 -0.1695 0.8436
C -0.2855 1.1530 0.5136
Cl -1.6466 1.6522 -0.5275
H -0.4140 -1.6521 0.6263
H -1.1123 -1.0351 -0.8980
H 0.9080 0.4490 -1.1359
H 0.3118 2.0361 0.7097
H -0.7014 0.7817 1.4463

11
FC[C@H](Cl)CCl conformer 4, 8.18 kJ/mol
F 1.1752 0.8855 -1.3494
C 0.8215 -0.3947 -0.9723
C -0.4242 -0.3675 -0.1165
Cl -1.8362 0.0904 -1.1032
C -0.2618 0.5815 1.0514
Cl -1.5832 0.4112 2.2254
H 0.6579 -0.9842 -1.8713
H 1.6490 -0.8134 -0.3971
H -0.6151 -1.3769 0.2449
H 0.6637 0.3570 1.5771
H -0.2468 1.6111 0.7111

### NC/C=C(/O)CBr

conformer,shape,energy above the lowest (kJ/mol)
1,H8-N1-C2-C3 65°; N1-C2-C3-C4 -112°; C3-C4-O5-H13 -6°; C3-C4-C6-Br7 96°,0.00
2,H8-N1-C2-C3 55°; N1-C2-C3-C4 -98°; C3-C4-O5-H13 -4°; C3-C4-C6-Br7 94°,0.44
3,H8-N1-C2-C3 -176°; N1-C2-C3-C4 -123°; C3-C4-O5-H13 6°; C3-C4-C6-Br7 -98°,0.82
4,H8-N1-C2-C3 54°; N1-C2-C3-C4 -113°; C3-C4-O5-H13 151°; C3-C4-C6-Br7 -123°,1.34
5,H8-N1-C2-C3 65°; N1-C2-C3-C4 -119°; C3-C4-O5-H13 152°; C3-C4-C6-Br7 -123°,2.20

15
NC/C=C(/O)CBr conformer 1, 0.00 kJ/mol
N 1.5737 -0.4335 1.6495
C 1.2596 -0.6431 0.2338
C 0.6321 0.5972 -0.3142
C -0.6370 0.7190 -0.7170
O -1.1921 1.8997 -1.1242
C -1.6377 -0.3731 -0.7862
Br -2.7530 -0.3932 0.8230
H 0.7148 -0.3077 2.1698
H 2.0375 -1.2471 2.0316
H 0.6161 -1.5091 0.0563
H 2.2011 -0.8333 -0.2840
H 1.2536 1.4868 -0.2987
H -0.5566 2.6059 -0.9832
H -2.3225 -0.2139 -1.6115
H -1.1897 -1.3548 -0.8451

15
NC/C=C(/O)CBr conformer 2, 0.44 kJ/mol
N 1.0440 -2.0072 -0.4128
C -0.0613 -1.4398 0.3641
C -0.8009 -0.3264 -0.3188
C -0.5961 0.9797 -0.1108
O -1.2019 1.9722 -0.8294
C 0.3216 1.5560 0.9004
Br 2.0756 1.9220 0.1067
H 1.6808 -1.2648 -0.6771
H 0.6928 -2.4016 -1.2762
H -0.7517 -2.2509 0.5942
H 0.3462 -1.1050 1.3164
H -1.4926 -0.6107 -1.1073
H -1.7245 1.5736 -1.5298
H 0.5111 0.8882 1.7292
H -0.0430 2.5145 1.2512

15
NC/C=C(/O)CBr conformer 3, 0.82 kJ/mol
N 1.3894 -1.9305 0.5600
C 1.2085 -0.4794 0.4841
C -0.2064 -0.1317 0.8108
C -1.0468 0.5566 0.0305
O -2.3207 0.8877 0.3990
C -0.7546 1.0639 -1.3314
Br -0.2384 2.9503 -1.2847
H 2.3580 -2.1749 0.4047
H 0.8468 -2.3847 -0.1631
H 1.8640 -0.0326 1.2339
H 1.4975 -0.0449 -0.4772
H -0.5641 -0.4785 1.7752
H -2.4559 0.6302 1.3143
H 0.0668 0.5445 -1.8057
H -1.6441 1.0240 -1.9503

15
NC/C=C(/O)CBr conformer 4, 1.34 kJ/mol
N -2.3175 -0.7797 -0.7174
C -1.1558 0.0664 -1.0046
C 0.1682 -0.5478 -0.6664
C 1.0174 -0.1589 0.2901
O 2.1445 -0.9015 0.5230
C 0.8177 0.9859 1.2131
Br 2.3162 2.2478 1.0656
H -2.2887 -1.0781 0.2494
H -2.2718 -1.6249 -1.2721
H -1.1807 0.2968 -2.0701
H -1.2969 1.0136 -0.4874
H 0.4541 -1.4312 -1.2269
H 2.8338 -0.3138 0.8505
H -0.0749 1.5577 1.0021
H 0.8343 0.6677 2.2511

### NC/C=C(\O)CBr

conformer,shape,energy above the lowest (kJ/mol)
1,H8-N1-C2-C3 173°; N1-C2-C3-C4 -36°; C3-C4-O5-H13 13°; C3-C4-C6-Br7 -108°; hydrogen bond O5-H···N1 1.84 Å,0.00
2,H8-N1-C2-C3 171°; N1-C2-C3-C4 -34°; C3-C4-O5-H13 10°; C3-C4-C6-Br7 109°; hydrogen bond O5-H···N1 1.84 Å,1.68
3,H8-N1-C2-C3 -176°; N1-C2-C3-C4 -129°; C3-C4-O5-H13 154°; C3-C4-C6-Br7 -127°,19.72
4,H8-N1-C2-C3 67°; N1-C2-C3-C4 -123°; C3-C4-O5-H13 -155°; C3-C4-C6-Br7 125°,20.76

15
NC/C=C(\O)CBr conformer 1, 0.00 kJ/mol
N -1.1332 1.0412 -1.3831
C 0.1586 1.4449 -0.8027
C 0.7645 0.3186 -0.0167
C 0.0436 -0.5547 0.7051
O -1.3037 -0.5436 0.7998
C 0.6700 -1.6343 1.5042
Br 0.3673 -3.3842 0.6819
H -1.5958 1.8321 -1.8091
H -0.9831 0.3518 -2.1092
H 0.8703 1.7854 -1.5585
H -0.0398 2.2970 -0.1478
H 1.8386 0.2089 -0.0197
H -1.6241 0.0572 0.0947
H 0.2224 -1.7048 2.4900
H 1.7443 -1.5155 1.5709

15
NC/C=C(\O)CBr conformer 2, 1.68 kJ/mol
N 0.9915 0.8035 1.6734
C -0.3064 1.1910 1.0957
C -0.7773 0.1753 0.0956
C 0.0415 -0.5229 -0.7079
O 1.3897 -0.4397 -0.6943
C -0.4671 -1.4898 -1.7103
Br -0.2174 -0.8098 -3.5277
H 1.3713 1.5558 2.2308
H 0.8703 0.0073 2.2865
H -1.0761 1.3395 1.8568
H -0.1596 2.1550 0.6021
H -1.8413 0.0307 -0.0199
H 1.6243 0.0879 0.0974
H -1.5303 -1.6618 -1.5993
H 0.0867 -2.4220 -1.6789

15
NC/C=C(\O)CBr conformer 3, 19.72 kJ/mol
N -0.0029 2.4838 -0.8157
C -0.5085 1.1406 -1.1154
C -0.5155 0.3304 0.1386
C 0.0263 -0.8841 0.2618
O 0.6014 -1.5180 -0.8037
C -0.0427 -1.6598 1.5249
Br 1.7568 -2.2214 2.0815
H -0.0530 3.0669 -1.6401
H 0.9734 2.4282 -0.5561
H 0.0572 0.6106 -1.8848
H -1.5311 1.2531 -1.4806
H -0.9846 0.7692 1.0085
H 1.2581 -2.1370 -0.4658
H -0.4465 -1.0712 2.3388
H -0.5885 -2.5913 1.4082

15
NC/C=C(\O)CBr conformer 4, 20.76 kJ/mol
N 0.2335 1.8206 -1.8888
C 0.7279 1.3861 -0.5778
C 0.4547 -0.0709 -0.3986
C -0.2460 -0.5975 0.6094
O -0.8010 0.1881 1.5804
C -0.5418 -2.0483 0.6956
Br 0.0816 -2.7784 2.4108
H -0.7769 1.7684 -1.9040
H 0.4767 2.7895 -2.0467
H 0.3067 1.9412 0.2627
H 1.8077 1.5462 -0.5709
H 0.8216 -0.7422 -1.1629
H -0.8992 -0.3419 2.3786
H -0.0367 -2.6105 -0.0793
H -1.6089 -2.2506 0.6914

### O=[N+]([O-])C1=C[C@H]1c1ccc(F)cc1

conformer,shape,energy above the lowest (kJ/mol)
1,O1-N2-C4-C5 -167°; C5-C6-C7-C8 -140°,0.00
2,O1-N2-C4-C5 -174°; C5-C6-C7-C8 -148°,0.10

19
O=[N+]([O-])C1=C[C@H]1c1ccc(F)cc1 conformer 1, 0.00 kJ/mol
O -0.3336 3.3126 -1.0549
N -0.0685 3.3214 0.1386
O -0.3555 4.2003 0.9382
C 0.6435 2.1864 0.6471
C 1.0292 1.5520 1.7007
C 1.2378 0.8691 0.3363
C 0.4008 -0.3008 -0.0523
C 0.9911 -1.3762 -0.7129
C 0.2432 -2.4875 -1.0840
C -1.1061 -2.5008 -0.7849
F -1.8394 -3.5668 -1.1419
C -1.7284 -1.4508 -0.1335
C -0.9645 -0.3500 0.2302
H 1.0971 1.4393 2.7658
H 2.2482 0.8453 -0.0602
H 2.0477 -1.3451 -0.9437
H 0.6868 -3.3274 -1.5970
H -2.7868 -1.5000 0.0735
H -1.4425 0.4790 0.7350

19
O=[N+]([O-])C1=C[C@H]1c1ccc(F)cc1 conformer 2, 0.10 kJ/mol
O 2.5677 -0.7180 -2.3125
N 1.4791 -0.9738 -2.8058
O 1.2525 -1.8109 -3.6676
C 0.3610 -0.2178 -2.3238
C -0.9177 -0.0587 -2.3551
C -0.1171 0.7752 -1.3386
C -0.1855 0.4587 0.1166
C -0.0665 1.4868 1.0490
C -0.1210 1.2273 2.4136
C -0.2972 -0.0794 2.8275
F -0.3488 -0.3427 4.1426
C -0.4202 -1.1268 1.9319
C -0.3614 -0.8480 0.5729
H -1.8959 -0.3244 -2.7078
H 0.0301 1.8281 -1.5590
H 0.0743 2.5034 0.7062
H -0.0270 2.0145 3.1463
H -0.5545 -2.1330 2.2994
H -0.4519 -1.6607 -0.1357

### CC(=O)O[C@H]1C[C@H](c2ccccc2)CCC1=O

conformer,shape,energy above the lowest (kJ/mol)
1,C1-C2-O4-C5 171°; C2-O4-C5-C6 165°; C6-C7-C8-C9 6°,0.00
2,C1-C2-O4-C5 172°; C2-O4-C5-C6 167°; C6-C7-C8-C9 -134°,0.55
3,C1-C2-O4-C5 180°; C2-O4-C5-C6 83°; C6-C7-C8-C9 118°,0.76
4,C1-C2-O4-C5 -178°; C2-O4-C5-C6 84°; C6-C7-C8-C9 -176°,1.32
5,C1-C2-O4-C5 -177°; C2-O4-C5-C6 -176°; C6-C7-C8-C9 -62°,2.79